**Heats of reaction (computed, isolated molecules, 298.15 K, machine-learned potential, ±0.8 kcal/mol)**

reaction	type	heat of reaction (kcal/mol)	Gibbs energy of reaction (kcal/mol)
OC(Cc1cccc2ccccc12)c1ccnnc1 = C(=Cc1cccc2ccccc12)c1ccnnc1 + water (O)	reverse of the addition of water to the C=C bond	7.3	-4.4
CCCC1CC1 + CCCN = CC(CCN)CC1CC1 + methane (C)	reverse of the exchange of groups with methane	-3.4	-0.9